Computed bonds broken and formed (gas phase, 298.15 K, bond dissociation enthalpies in kJ/mol, from a machine-learned potential, ±2 kJ/mol)

COCC=CC=CC=O + [H][H] (hydrogen) -> C=CC=CCOC + C=O (formaldehyde)
Broken: C-C in COCC=CC=CC=O 413.5, H-H in [H][H] (hydrogen) 435.4
Formed: C-H in C=CC=CCOC 467.8, C-H in C=O (formaldehyde) 368.5
ΔH = 848.9 - 836.3 = 12.6 kJ/mol